A molecule relaxed and distorted, calculated positions (Å). Atoms in the order of the SMILES, hydrogens last

[N-]=[N+]=NC(=O)CCl:

Relaxed:
atom x y z
N1 2.934 -1.257 0.525
N2 1.867 -1.065 0.237
N3 0.668 -0.961 -0.112
C4 0.193 0.364 0.032
O5 0.860 1.299 0.393
C6 -1.266 0.466 -0.337
Cl7 -2.252 -0.310 0.922
H8 -1.542 1.512 -0.390
H9 -1.463 -0.047 -1.273

1.828 eV higher:
atom x y z
N1 2.963 -1.217 0.507
N2 1.840 -1.072 0.213
N3 0.655 -1.030 -0.124
C4 0.260 0.313 0.075
O5 0.771 1.285 0.384
C6 -1.269 0.621 -0.351
Cl7 -2.234 -0.197 0.890
H8 -1.552 1.514 -0.460
H9 -1.564 -0.091 -1.357